# Heats of reaction (calculated, gas phase, 298.15 K, from a machine-learned potential, ±3 kJ/mol)

reaction	reaction enthalpy (kJ/mol)
COCNCSC + ClCl → COCNC(Cl)SC + Cl	-125
COCNCSC + OO → COCNCS(C)=O + O	-216
COCNCc1ccccc1 + C → CNCOC + Cc1ccccc1	18
COCNCc1ccccc1 + ClCl → COC(Cl)NCc1ccccc1 + Cl	-152
CS(=O)(=O)CNCBr + N → CS(=O)(=O)CNCN + Br	20
CS(=O)(=O)CNCBr + ClCl → O=S(=O)(CCl)CNCBr + Cl	-84
CS(=O)(=O)CNCC#N + C → C#N + CCNCS(C)(=O)=O	26
CS(=O)(=O)CNCC#N + O → CS(=O)(=O)CNCC(N)=O	-93